## Computed isomers of C12H13BS (isolated molecules, 298.15 K, ±0.6 kcal/mol)

| isomer | ΔH relative to the lowest isomer listed (kcal/mol) |
| --- | --- |
| Cc1ccc(CBc2cccs2)cc1 | 0.0 |
| B(CCc1ccccc1)c1cccs1 | 3.8 |
| Cc1ccc(BCc2cccs2)cc1 | 6.2 |